## Isomers (calculated, gas phase, 298.15 K)

### C7H12O2Si (±0.8 kJ/mol)

| isomer | relative enthalpy (kJ/mol) |
| --- | --- |
| C=C(C)COC(=O)/C=C\[SiH3] | 0.0 |
| C=C(C)COC(=O)/C=C/[SiH3] | 2.6 |

### C18H29N3OS (±4 kJ/mol)

| isomer | relative enthalpy (kJ/mol) |
| --- | --- |
| c1cnc(OC[C@@H](C[C@@H]2CCCNCC2)C[C@@H]2CCSC2)nc1 | 62.6 |
| CC(C)(C)[C@@H](CC[C@@]12CCCCS[C@@]13CC[C@H]3C2)c1nnno1 | 308.6 |
| c1cncc(SC[C@@H]2CNCC[C@H](NC[C@@H]3CCCCO3)C2)c1 | 119.3 |
| CC(C)[C@@H]1CCC[C@@]2(/N=N/c3cnoc3)CCCCC[C@@]2(S)C1 | 308.4 |
| CC(C)(C)CC[C@@H]1c2cn[nH]c2C[C@@H]1C(=O)N[C@H]1CCCCS1 | 0.2 |
| Cc1cc[nH]c1NC(=O)N[C@@H]1C[C@@]2(C(C)(C)C)CCCCS[C@@H]12 | 0.0 |

### C5H9ClO2S (±0.8 kJ/mol)

| isomer | relative enthalpy (kJ/mol) |
| --- | --- |
| C[S@@](=O)C/C(O)=C/CCl | 0.0 |
| C[S@@](=O)C/C(O)=C\CCl | 11.3 |

### C14H16N4O4S2 (±1.4 kJ/mol)

| isomer | relative enthalpy (kJ/mol) |
| --- | --- |
| COc1sncc1C(=O)[C@@H]1CCC[C@H](S(=O)(=O)c2cccnn2)N1 | 11.0 |
| COc1sncc1C(=O)[C@@H]1CCC[C@@H](S(=O)(=O)c2cccnn2)N1 | 0.0 |

### C9H15N (±1.9 kJ/mol)

| isomer | relative enthalpy (kJ/mol) |
| --- | --- |
| CC(C)[C@H]1C=C[C@H](N)C=C1 | 20.1 |
| CN(C)[C@H]1C=C[C@H](C)C=C1 | 72.7 |
| N[C@@H]1C=CCC[C@H]1C1CC1 | 59.3 |
| CC(C)(C)N1C=CC=CC1 | 39.7 |
| CC(C)(C)C1C=CNC=C1 | 0.0 |

### C11H15BO3 (±3 kJ/mol)

| isomer | relative enthalpy (kJ/mol) |
| --- | --- |
| OB(O)[C@@H]1CC[C@H](Oc2ccccc2)C1 | 7.3 |
| C=C[C@@H](C[C@H](C=C)c1ccco1)B(O)O | 168.9 |
| COc1ccc([C@@H]2CC[C@H]2B(O)O)cc1 | 102.6 |
| Cc1ccc([C@@H](CC=O)CB(O)O)cc1 | 0.0 |
| COc1ccc2c(c1)CCC[C@@H]2B(O)O | 8.3 |

### C17H22ClF2NOS (±1.4 kJ/mol)

| isomer | relative enthalpy (kJ/mol) |
| --- | --- |
| CSc1ccccc1OC[C@@H]1C[C@@H](F)[C@H]2[C@@H](Cl)CNC[C@]2(F)C1 | 36.6 |
| CSc1ccccc1OC[C@@H]1C[C@@H](F)[C@@H]2[C@H](Cl)CNC[C@@]2(F)C1 | 0.0 |
| CSc1ccccc1OC[C@@H]1C[C@@H](F)[C@H]2[C@H](Cl)CNC[C@@]2(F)C1 | 16.2 |
| CSc1ccccc1OC[C@@H]1C[C@@H](F)[C@@H]2[C@H](Cl)CNC[C@]2(F)C1 | 22.0 |

### C10H9NO4 (±1 kJ/mol)

| isomer | relative enthalpy (kJ/mol) |
| --- | --- |
| O=C(O)C(=O)/C=C/[C@@H](O)c1ccncc1 | 0.0 |
| O=C(O)C(=O)/C=C\[C@@H](O)c1ccncc1 | 5.6 |